# Conformers, computed (gas phase, atoms numbered as in the SMILES, hydrogens last, from a machine-learned potential, ±0.1 kcal/mol)

## N#CC[C@H]1CC[C@H](C(F)F)CC1

conformer: shape | relative energy (kcal/mol)
1: C2-C3-C4-C5 176°; C6-C7-C8-F9 59°; C3 on C4 equatorial; C8 on C7 equatorial | 0.00
2: C2-C3-C4-C5 -62°; C6-C7-C8-F9 178°; C3 on C4 equatorial; C8 on C7 equatorial | 0.02
3: C2-C3-C4-C5 -67°; C6-C7-C8-F9 -63° | 5.74
4: C2-C3-C4-C5 55°; C6-C7-C8-F9 -70° | 6.14
5: C2-C3-C4-C5 173°; C6-C7-C8-F9 55° | 6.18

## N#CC[C@H]1CC[C@@H](Cc2ccccc2)CC1

1: C2-C3-C4-C5 176°; C6-C7-C8-C9 -174°; C7-C8-C9-C10 -105°; C3 on C4 equatorial; C8 on C7 axial | 0.00
2: C2-C3-C4-C5 173°; C6-C7-C8-C9 -67°; C7-C8-C9-C10 104° | 4.45
3: C2-C3-C4-C5 -58°; C6-C7-C8-C9 -170°; C7-C8-C9-C10 74° | 4.48
4: C2-C3-C4-C5 57°; C6-C7-C8-C9 -65°; C7-C8-C9-C10 -70° | 4.76
5: C2-C3-C4-C5 57°; C6-C7-C8-C9 -177°; C7-C8-C9-C10 74° | 4.79

## N#CC[C@H]1CC[C@@H](O)CC1

1: C2-C3-C4-C5 62°; C6-C7-O8-H19 -59°; C3 on C4 equatorial; O8 on C7 axial | 0.00
2: C2-C3-C4-C5 175°; C6-C7-O8-H19 -61°; C3 on C4 equatorial; O8 on C7 axial | 0.18
3: C2-C3-C4-C5 -61°; C6-C7-O8-H19 -58°; C3 on C4 equatorial; O8 on C7 axial | 0.64
4: C2-C3-C4-C5 176°; C6-C7-O8-H19 67°; C3 on C4 equatorial; O8 on C7 axial | 1.37
5: C2-C3-C4-C5 61°; C6-C7-O8-H19 180°; C3 on C4 axial; O8 on C7 equatorial | 1.61

## N#CC[C@H]1CC[C@H]([N+](=O)[O-])CC1

1: C2-C3-C4-C5 -62°; C6-C7-N8-O9 120°; C3 on C4 equatorial; N8 on C7 equatorial | 0.00
2: C2-C3-C4-C5 177°; C6-C7-N8-O9 117°; C3 on C4 equatorial; N8 on C7 equatorial | 0.26
3: C2-C3-C4-C5 -60°; C6-C7-N8-O9 161° | 5.37
4: C2-C3-C4-C5 -59°; C6-C7-N8-O9 125° | 5.45
5: C2-C3-C4-C5 -178°; C6-C7-N8-O9 127° | 6.09

## N#CC[C@H]1CC[C@@H](c2ccco2)CC1

1: C2-C3-C4-C5 176°; C6-C7-C8-C9 66°; C3 on C4 equatorial; C8 on C7 axial | 0.00
2: C2-C3-C4-C5 173°; C6-C7-C8-C9 -123° | 3.43
3: C2-C3-C4-C5 65°; C6-C7-C8-C9 -116° | 3.44
4: C2-C3-C4-C5 -58°; C6-C7-C8-C9 -113° | 3.52
5: C2-C3-C4-C5 56°; C6-C7-C8-C9 -119° | 3.72

## N#Cc1ccc([C@H]2CC[C@@H](C(=O)O)CC2)cc1

1: C5-C6-C7-C8 -60°; C9-C10-C11-O12 -1°; C10-C11-O13-H26 179°; C6 on C7 equatorial; C11 on C10 axial | 0.00
2: C5-C6-C7-C8 117°; C9-C10-C11-O12 117°; C10-C11-O13-H26 -1°; C6 on C7 equatorial; C11 on C10 axial | 5.07
3: C5-C6-C7-C8 117°; C9-C10-C11-O12 97°; C10-C11-O13-H26 177° | 5.78
4: C5-C6-C7-C8 110°; C9-C10-C11-O12 92°; C10-C11-O13-H26 177° | 6.15
5: C5-C6-C7-C8 116°; C9-C10-C11-O12 107°; C10-C11-O13-H26 177° | 6.15